Conformers of N#C[C@@](O)(CC(F)F)c1ccc([N+](=O)[O-])cc1 (computed, isolated molecules, atoms numbered as in the SMILES, hydrogens last, ±0.4 kJ/mol)

conformer	shape	relative energy (kJ/mol)
1	C2-C3-O4-H18 -58°; C2-C3-C5-C6 -64°; C3-C5-C6-F7 71°; C2-C3-C9-C10 156°; C11-C12-N13-O14 -1°	0.0
2	C2-C3-O4-H18 -69°; C2-C3-C5-C6 54°; C3-C5-C6-F7 65°; C2-C3-C9-C10 -12°; C11-C12-N13-O14 -1°	0.4
3	C2-C3-O4-H18 -62°; C2-C3-C5-C6 -59°; C3-C5-C6-F7 163°; C2-C3-C9-C10 -25°; C11-C12-N13-O14 -1°	3.3
4	C2-C3-O4-H18 72°; C2-C3-C5-C6 -53°; C3-C5-C6-F7 -176°; C2-C3-C9-C10 -115°; C11-C12-N13-O14 0°	3.7
5	C2-C3-O4-H18 82°; C2-C3-C5-C6 -174°; C3-C5-C6-F7 77°; C2-C3-C9-C10 -47°; C11-C12-N13-O14 178°	4.0